**Bond dissociation enthalpies of O=CC(=O)CCl (calculated, gas phase, 298.15 K, ±1.8 kJ/mol)**

bond: radicals formed | bond dissociation enthalpy (kJ/mol)
- C-H: O=CC(=O)[CH]Cl + hydrogen atom ([H]) | 366.9
- C-H: O=[C]C(=O)CCl + hydrogen atom ([H]) | 362.0
- C-C: O=[C]C=O + [CH2]Cl | 325.1
- C-Cl: [CH2]C(=O)C=O + chlorine atom ([Cl]) | 304.8
- C-C: formyl radical ([CH]=O) + O=[C]CCl | 296.5